**Calculated conformers (isolated molecules, atoms numbered as in the SMILES, hydrogens last, from a machine-learned potential, ±0.004 eV)**

C[Si](C)(C)[C@H]1CC[C@H]1CCO:

| conformer | shape | ΔE (eV) |
| --- | --- | --- |
| 1 | C1-Si2-C5-C6 -47°; C7-C8-C9-C10 -67°; C8-C9-C10-O11 -63°; C9-C10-O11-H31 179° | 0.000 |
| 2 | C1-Si2-C5-C6 -170°; C7-C8-C9-C10 -71°; C8-C9-C10-O11 69°; C9-C10-O11-H31 -60° | 0.007 |
| 3 | C1-Si2-C5-C6 -48°; C7-C8-C9-C10 -177°; C8-C9-C10-O11 -178°; C9-C10-O11-H31 63° | 0.014 |
| 4 | C1-Si2-C5-C6 -170°; C7-C8-C9-C10 -76°; C8-C9-C10-O11 -63°; C9-C10-O11-H31 -63° | 0.047 |
| 5 | C1-Si2-C5-C6 72°; C7-C8-C9-C10 -77°; C8-C9-C10-O11 179°; C9-C10-O11-H31 -179° | 0.047 |

C[Si](C)(C)[C@H]1CC[C@@H]1CCO:

| conformer | shape | ΔE (eV) |
| --- | --- | --- |
| 1 | C1-Si2-C5-C6 174°; C7-C8-C9-C10 -167°; C8-C9-C10-O11 -56°; C9-C10-O11-H31 -65° | 0.000 |
| 2 | C1-Si2-C5-C6 -173°; C7-C8-C9-C10 70°; C8-C9-C10-O11 64°; C9-C10-O11-H31 -177° | 0.021 |
| 3 | C1-Si2-C5-C6 -51°; C7-C8-C9-C10 -173°; C8-C9-C10-O11 -61°; C9-C10-O11-H31 -65° | 0.025 |
| 4 | C1-Si2-C5-C6 67°; C7-C8-C9-C10 70°; C8-C9-C10-O11 63°; C9-C10-O11-H31 65° | 0.031 |
| 5 | C1-Si2-C5-C6 -176°; C7-C8-C9-C10 69°; C8-C9-C10-O11 -180°; C9-C10-O11-H31 179° | 0.040 |

C[Si](C)(C)[C@H]1CC[C@H]1CO:

| conformer | shape | ΔE (eV) |
| --- | --- | --- |
| 1 | C1-Si2-C5-C6 -55°; C7-C8-C9-O10 170°; C8-C9-O10-H28 63° | 0.000 |
| 2 | C1-Si2-C5-C6 73°; C7-C8-C9-O10 180°; C8-C9-O10-H28 -62° | 0.001 |
| 3 | C1-Si2-C5-C6 72°; C7-C8-C9-O10 -66°; C8-C9-O10-H28 -59° | 0.035 |
| 4 | C1-Si2-C5-C6 -46°; C7-C8-C9-O10 -69°; C8-C9-O10-H28 179° | 0.036 |
| 5 | C1-Si2-C5-C6 -170°; C7-C8-C9-O10 -69°; C8-C9-O10-H28 -59° | 0.048 |

C[Si](C)(C)[C@H]1CC[C@@H]1F:

| conformer | shape | ΔE (eV) |
| --- | --- | --- |
| 1 | C1-Si2-C5-C6 66° | 0.000 |
| 2 | C1-Si2-C5-C6 68° | 0.047 |